Computed geometry and vibrations (gas phase, Å, at the energy minimum)

CC(C)C(O)(O)CN, C5H13NO2:

21
CC(C)C(O)(O)CN C5H13NO2
C -0.035 0.223 1.061
C 0.390 -0.003 -0.391
C -1.475 -0.209 1.310
H -0.279 1.271 -3.359
N 0.152 0.636 -2.706
H 0.086 -0.297 -3.091
H -1.494 0.191 -1.402
H 1.133 -1.783 -0.361
C -0.519 0.679 -1.407
O 0.349 -1.382 -0.744
H 1.788 0.656 -1.480
H 0.054 1.299 1.229
H 0.653 -0.241 3.050
H -2.191 0.385 0.744
H -1.608 -1.255 1.037
H 1.944 -0.211 1.845
C 0.908 -0.492 2.021
H 0.813 -1.574 1.921
H -0.645 1.721 -1.114
O 1.693 0.485 -0.530
H -1.718 -0.100 2.367

Frequencies (harmonic, cm-1): 82, 135, 195, 228, 246, 279, 290, 301, 328, 351, 398, 439, 494, 532, 634, 674, 774, 877, 900, 933, 948, 977, 1013, 1040, 1100, 1115, 1127, 1165, 1210, 1254, 1330, 1347, 1358, 1366, 1403, 1410, 1420, 1474, 1499, 1503, 1505, 1516, 1528, 1647, 3035, 3040, 3044, 3049, 3104, 3108, 3115, 3122, 3135, 3524, 3614, 3660, 3830
Zero-point energy: 495 kJ/mol
Entropy at 298.15 K (vibrations below 60 cm^-1 counted as 60): 390.5 J/(mol K)
Rotational constants (GHz): 3.160, 1.507, 1.303

CC(=O)Cc1ccc(C(=O)O)o1, C8H8O4:

20
CC(=O)Cc1ccc(C(=O)O)o1 C8H8O4
O -0.630 -0.402 0.233
C 2.003 0.537 1.917
C 1.590 1.674 1.026
C -1.323 -2.543 -0.598
C -1.030 -1.134 -0.842
C -0.403 0.859 -0.215
C 0.091 1.846 0.780
H -1.342 -0.692 -2.945
H -0.457 1.720 1.715
H -1.887 -4.077 -1.490
O -1.224 -3.102 0.463
H -0.544 1.820 -2.161
H 1.487 -0.380 1.637
C -1.060 -0.361 -1.962
O 2.382 2.431 0.516
O -1.721 -3.157 -1.732
H 3.079 0.403 1.874
H -0.069 2.849 0.395
H 1.707 0.771 2.941
C -0.649 0.939 -1.553

Frequencies (harmonic, cm-1): 22, 49, 67, 95, 137, 149, 172, 290, 301, 390, 404, 500, 528, 544, 555, 629, 652, 699, 754, 778, 805, 826, 888, 894, 969, 985, 1018, 1042, 1053, 1136, 1162, 1214, 1254, 1264, 1286, 1317, 1390, 1401, 1429, 1464, 1477, 1487, 1568, 1634, 1780, 1810, 3044, 3062, 3118, 3142, 3168, 3266, 3280, 3784
Zero-point energy: 396 kJ/mol
Entropy at 298.15 K (vibrations below 60 cm^-1 counted as 60): 448.2 J/(mol K)
Rotational constants (GHz): 1.995, 0.520, 0.445

COC(=O)C/N=C/O, C4H7NO3:

15
COC(=O)C/N=C/O C4H7NO3
H 0.405 2.175 -2.224
C 0.255 -0.118 1.098
H 1.031 -0.887 1.196
C 0.316 0.358 -0.340
O -0.293 -0.135 -1.251
H -3.074 -1.662 1.696
H 0.523 0.703 1.756
C -1.309 -1.805 1.129
H -0.610 -2.513 0.690
O 1.181 1.372 -0.475
N -1.064 -0.605 1.430
C 1.352 1.825 -1.824
H 1.727 1.018 -2.448
O -2.511 -2.359 1.336
H 2.070 2.635 -1.770

Frequencies (harmonic, cm-1): 25, 38, 135, 156, 188, 263, 316, 368, 395, 576, 615, 642, 748, 908, 992, 1001, 1046, 1079, 1186, 1204, 1216, 1237, 1267, 1359, 1391, 1406, 1480, 1492, 1497, 1509, 1742, 1807, 3003, 3068, 3129, 3134, 3151, 3183, 3768
Zero-point energy: 309 kJ/mol
Entropy at 298.15 K (vibrations below 60 cm^-1 counted as 60): 387.6 J/(mol K)
Rotational constants (GHz): 6.961, 0.944, 0.862

COC(=O)C/N=C\O, C4H7NO3:

15
COC(=O)C/N=C\O C4H7NO3
C 0.249 -1.310 0.236
H 0.096 -1.576 1.287
N -0.856 -1.795 -0.584
H -2.863 -1.973 -0.784
H 2.663 2.143 -0.976
H 0.904 2.444 -1.053
O 1.533 0.579 -0.396
C 1.712 2.002 -0.478
H -1.795 -0.086 0.989
O -2.489 -0.732 0.755
H 1.726 2.436 0.518
C -2.047 -1.517 -0.238
H 1.164 -1.775 -0.115
O -0.406 0.968 0.647
C 0.409 0.191 0.192

Frequencies (harmonic, cm-1): 41, 118, 149, 176, 230, 272, 325, 424, 488, 627, 719, 747, 810, 911, 964, 1000, 1018, 1068, 1181, 1186, 1220, 1249, 1310, 1375, 1396, 1464, 1485, 1498, 1499, 1506, 1706, 1760, 3024, 3073, 3143, 3159, 3184, 3192, 3511
Zero-point energy: 312 kJ/mol
Entropy at 298.15 K (vibrations below 60 cm^-1 counted as 60): 373.9 J/(mol K)
Rotational constants (GHz): 4.768, 1.277, 1.092

O=C(Cc1cnns1)N1[C@@H]2CCCC[C@@H]2[C@@H]2CS[C@H]21, C13H17N3OS2:

36
O=C(Cc1cnns1)N1[C@@H]2CCCC[C@@H]2[C@@H]2CS[C@H]21 C13H17N3OS2
H -0.220 1.502 2.700
C 0.612 -0.962 0.615
H -1.915 0.167 1.822
H 0.084 -0.899 2.621
H -1.770 -3.262 -1.561
H -1.487 3.029 -1.306
C 0.086 1.030 1.765
C -1.619 -1.514 -0.392
H -0.411 1.647 -1.390
H 1.526 1.468 0.213
H 2.400 -1.156 3.259
N 0.904 -0.968 -4.192
H 2.956 -0.432 1.714
H -0.444 3.684 0.884
C 0.751 -0.326 1.971
C -0.093 -2.122 -2.261
S -0.639 -1.131 -3.525
C 0.085 3.032 0.182
C 0.923 2.013 0.943
C 2.138 -0.928 2.232
H 0.738 3.669 -0.415
H 1.627 2.510 1.613
H -2.424 2.218 0.831
H -2.660 1.019 -0.427
C -0.931 2.316 -0.697
O -2.822 -1.317 -0.450
H 1.265 -0.517 -0.137
S 1.586 -2.417 1.243
N -0.770 -0.726 0.307
C -1.211 0.497 1.055
C 1.259 -2.269 -2.428
H 1.916 -2.833 -1.784
C -0.961 -2.654 -1.163
C -1.901 1.524 0.167
H -0.356 -3.274 -0.500
N 1.778 -1.618 -3.509

Frequencies (harmonic, cm-1): 22, 29, 50, 59, 88, 102, 135, 157, 186, 217, 247, 289, 296, 315, 345, 384, 407, 444, 465, 493, 511, 522, 548, 593, 612, 643, 652, 664, 693, 730, 739, 772, 790, 824, 862, 867, 872, 877, 895, 921, 935, 948, 958, 999, 1020, 1038, 1053, 1089, 1102, 1116, 1125, 1137, 1148, 1156, 1164, 1184, 1206, 1218, 1223, 1232, 1259, 1284, 1290, 1306, 1310, 1319, 1336, 1346, 1354, 1361, 1373, 1378, 1390, 1397, 1405, 1440, 1462, 1480, 1490, 1492, 1494, 1499, 1509, 1526, 1727, 3014, 3022, 3028, 3030, 3034, 3045, 3054, 3063, 3063, 3079, 3085, 3087, 3088, 3123, 3131, 3168, 3230
Zero-point energy: 771 kJ/mol
Entropy at 298.15 K (vibrations below 60 cm^-1 counted as 60): 546.6 J/(mol K)
Rotational constants (GHz): 0.416, 0.291, 0.241